## Proton affinities, calculated (isolated molecules, 298.15 K, ±0.03 eV)

### CS(=O)(=O)c1ccnc2nccnc12

ion formed,atom,proton affinity (eV)
CS(=O)(=O)c1cc[nH+]c2nccnc12,N,9.369
CS(=O)(=O)c1ccnc2ncc[nH+]c12,N,9.249
CS(=O)(=O)c1ccnc2[nH+]ccnc12,N,9.158

### CCOC(=O)CC(C)=O

ion formed,atom,proton affinity (eV)
CCOC(=[OH+])CC(C)=O,O,9.177

### C=C(COC=CC#CC)c1ccncc1

ion formed,atom,proton affinity (eV)
C=C(COC=CC#CC)c1cc[nH+]cc1,N,9.949
C=C(C[OH+]C=CC#CC)c1ccncc1,O,8.500

### CCc1cccc(Cl)c1OC

ion formed,atom,proton affinity (eV)
CCc1cccc(Cl)c1[OH+]C,O,8.322

### NCc1ccc2ccc(C(F)(F)F)cc2n1

ion formed,atom,proton affinity (eV)
NCc1ccc2ccc(C(F)(F)F)cc2[nH+]1,N,10.071
[NH3+]Cc1ccc2ccc(C(F)(F)F)cc2n1,N,9.784